Conformers of CC(=O)OCC(=O)O[C@@H](C)C[C@H]1CO1 (calculated, isolated molecules, atoms numbered as in the SMILES, hydrogens last, ±0.1 kcal/mol)

conformer: shape | energy above the lowest (kcal/mol)
- 1: C1-C2-O4-C5 176°; C2-O4-C5-C6 -70°; O4-C5-C6-O7 -13°; C5-C6-O8-C9 171°; C6-O8-C9-C10 144° | 0.00
- 2: C1-C2-O4-C5 -176°; C2-O4-C5-C6 66°; O4-C5-C6-O7 20°; C5-C6-O8-C9 178°; C6-O8-C9-C10 158° | 0.20
- 3: C1-C2-O4-C5 -176°; C2-O4-C5-C6 69°; O4-C5-C6-O7 -169°; C5-C6-O8-C9 175°; C6-O8-C9-C10 143° | 0.79
- 4: C1-C2-O4-C5 -174°; C2-O4-C5-C6 71°; O4-C5-C6-O7 8°; C5-C6-O8-C9 -178°; C6-O8-C9-C10 84° | 0.88
- 5: C1-C2-O4-C5 -178°; C2-O4-C5-C6 68°; O4-C5-C6-O7 -169°; C5-C6-O8-C9 -176°; C6-O8-C9-C10 80° | 1.44